## Computed conformers (gas phase, atoms numbered as in the SMILES, hydrogens last, ±0.1 kcal/mol)

### C[Si](C)(C)[C@@H]1C[C@H](S(N)(=O)=O)CS1

| conformer | shape | ΔE (kcal/mol) |
| --- | --- | --- |
| 1 | C1-Si2-C5-C6 175°; C6-C7-S8-N9 -180°; C7-S8-N9-H27 -116° | 0.00 |
| 2 | C1-Si2-C5-C6 53°; C6-C7-S8-N9 -60°; C7-S8-N9-H27 116° | 0.06 |

### CN(CS(C)(=O)=O)[C@@H]1NC[C@H]1C(=O)c1ncsn1

| conformer | shape | ΔE (kcal/mol) |
| --- | --- | --- |
| 1 | C1-N2-C3-S4 89°; N2-C3-S4-C5 61°; C1-N2-C8-N9 -176°; C10-C11-C12-O13 99°; C11-C12-C14-N15 3° | 0.00 |
| 2 | C1-N2-C3-S4 -89°; N2-C3-S4-C5 -58°; C1-N2-C8-N9 -85°; C10-C11-C12-O13 46°; C11-C12-C14-N15 -176° | 0.04 |
| 3 | C1-N2-C3-S4 -160°; N2-C3-S4-C5 55°; C1-N2-C8-N9 46°; C10-C11-C12-O13 4°; C11-C12-C14-N15 -159° | 1.09 |
| 4 | C1-N2-C3-S4 74°; N2-C3-S4-C5 -72°; C1-N2-C8-N9 -175°; C10-C11-C12-O13 116°; C11-C12-C14-N15 176° | 1.92 |
| 5 | C1-N2-C3-S4 69°; N2-C3-S4-C5 177°; C1-N2-C8-N9 -176°; C10-C11-C12-O13 111°; C11-C12-C14-N15 2° | 2.30 |

### O=CC/C=N/CBr

| conformer | shape | ΔE (kcal/mol) |
| --- | --- | --- |
| 1 | O1-C2-C3-C4 -1°; C2-C3-C4-N5 -127°; C4-N5-C6-Br7 111° | 0.00 |
| 2 | O1-C2-C3-C4 -128°; C2-C3-C4-N5 7°; C4-N5-C6-Br7 110° | 0.59 |
| 3 | O1-C2-C3-C4 120°; C2-C3-C4-N5 92°; C4-N5-C6-Br7 109° | 0.81 |
| 4 | O1-C2-C3-C4 -110°; C2-C3-C4-N5 -101°; C4-N5-C6-Br7 111° | 0.94 |
| 5 | O1-C2-C3-C4 130°; C2-C3-C4-N5 -8°; C4-N5-C6-Br7 112° | 0.94 |

### O=CC/C=N\CBr

| conformer | shape | ΔE (kcal/mol) |
| --- | --- | --- |
| 1 | O1-C2-C3-C4 -3°; C2-C3-C4-N5 156°; C4-N5-C6-Br7 70° | 0.00 |
| 2 | O1-C2-C3-C4 -1°; C2-C3-C4-N5 -176°; C4-N5-C6-Br7 81° | 0.03 |
| 3 | O1-C2-C3-C4 97°; C2-C3-C4-N5 111°; C4-N5-C6-Br7 -74° | 0.13 |
| 4 | O1-C2-C3-C4 -105°; C2-C3-C4-N5 91°; C4-N5-C6-Br7 85° | 0.71 |
| 5 | O1-C2-C3-C4 108°; C2-C3-C4-N5 102°; C4-N5-C6-Br7 81° | 1.05 |

### O=C1C[C@@H](Br)CCN1C1CC1

| conformer | shape | ΔE (kcal/mol) |
| --- | --- | --- |
| 1 | C7-N8-C9-C10 -136° | 0.00 |
| 2 | C7-N8-C9-C10 135° | 0.09 |
| 3 | C7-N8-C9-C10 57° | 0.68 |
| 4 | C7-N8-C9-C10 -57° | 0.96 |
| 5 | C7-N8-C9-C10 -65° | 3.00 |

### O/C=C/S

| conformer | shape | ΔE (kcal/mol) |
| --- | --- | --- |
| 1 | H5-O1-C2-C3 179°; C2-C3-S4-H8 117° | 0.00 |
| 2 | H5-O1-C2-C3 0°; C2-C3-S4-H8 1° | 1.22 |
| 3 | H5-O1-C2-C3 0°; C2-C3-S4-H8 179° | 1.63 |
| 4 | H5-O1-C2-C3 179°; C2-C3-S4-H8 1° | 2.07 |